## Effects of one substituent (computed, gas phase, 298.15 K, from a machine-learned potential, ±1.9 kJ/mol)

### Bond dissociation enthalpy

substituent      molecule      product                bond dissociation enthalpy (kJ/mol)
methoxycarbonyl  COC(=O)CSSC   COC(=O)[CH]SSC + [H]   370
amino            CSSCN         CSS[CH]N + [H]         372
carbamoyl        CSSCC(N)=O    CSS[CH]C(N)=O + [H]    379
fluoromethyl     CSSCCF        CSS[CH]CF + [H]        392
cyclobutyl       CSSCC1CCC1    CSS[CH]C1CCC1 + [H]    392
tert-butyl       CSSCC(C)(C)C  CSS[CH]C(C)(C)C + [H]  397
cyanomethyl      CSSCCC#N      CSS[CH]CC#N + [H]      397
difluoromethyl   CSSCC(F)F     CSS[CH]C(F)F + [H]     398

substituent     molecule                      product                            bond dissociation enthalpy (kJ/mol)
methylthio      CSCOC(=O)c1cccc(O)c1          CSC[O] + O=[C]c1cccc(O)c1          408
carbamoyl       NC(=O)COC(=O)c1cccc(O)c1      NC(=O)C[O] + O=[C]c1cccc(O)c1      411
hydroxy         O=C(OCO)c1cccc(O)c1           O=[C]c1cccc(O)c1 + [O]CO           417
mercapto        O=C(OCS)c1cccc(O)c1           O=[C]c1cccc(O)c1 + [O]CS           418
tert-butyl      CC(C)(C)COC(=O)c1cccc(O)c1    CC(C)(C)C[O] + O=[C]c1cccc(O)c1    419
methylsulfonyl  CS(=O)(=O)COC(=O)c1cccc(O)c1  CS(=O)(=O)C[O] + O=[C]c1cccc(O)c1  420
isopropyl       CC(C)COC(=O)c1cccc(O)c1       CC(C)C[O] + O=[C]c1cccc(O)c1       421
ethynyl         C#CCOC(=O)c1cccc(O)c1         C#CC[O] + O=[C]c1cccc(O)c1         421

### Proton affinity

substituent      molecule                 product                      proton affinity (kJ/mol)
nitro            COC(=O)C(O)[N+](=O)[O-]  COC(=[OH+])C(O)[N+](=O)[O-]  782
fluoro           COC(=O)C(O)F             COC(=[OH+])C(O)F             793
chloro           COC(=O)C(O)Cl            COC(=[OH+])C(O)Cl            800
bromo            COC(=O)C(O)Br            COC(=[OH+])C(O)Br            804
methylsulfonyl   COC(=O)C(O)S(C)(=O)=O    COC(=[OH+])C(O)S(C)(=O)=O    815
hydroxy          COC(=O)C(O)O             COC(=[OH+])C(O)O             820
methoxycarbonyl  COC(=O)C(O)C(=O)OC       COC(=O)C(O)C(=[OH+])OC       845
tert-butyl       COC(=O)C(O)C(C)(C)C      COC(=[OH+])C(O)C(C)(C)C      855